Computed isomers of C16H18 (gas phase, 298.15 K, ±0.011 eV)

isomer: enthalpy above the lowest of these (eV)
C(/C=C\C1CC1)=C/C=C/Cc1ccccc1: 0.071
C(/C=C\Cc1ccccc1)=C/C=C/C1CC1: 0.068
C(=C/C1CC1)/C=C/C=C/Cc1ccccc1: 0.080
C(=C/C=C/C1CC1)/C=C/Cc1ccccc1: 0.000